## Reaction thermochemistry, calculated (gas phase, 298.15 K, machine-learned potential, ±0.03 eV)

reaction: type, heat of reaction (eV), Gibbs energy of reaction (eV)
CC(=O)NC1CN(C(=O)O)CCO1 + CO (methanol) → COC(=O)N1CCOC(NC(C)=O)C1 + O (water): reverse of the hydrolysis of the C(=O)-O bond, -0.185, -0.135
CO (methanol) + COC1CN(C(=O)O)CCO1 → COC(=O)N1CCOC(OC)C1 + O (water): reverse of the hydrolysis of the C(=O)-O bond, -0.203, -0.138